Computed enthalpies of isomers (gas phase, 298.15 K)

**C12H10F3N3O3S2 (±1.4 kJ/mol)**

{"isomer": "CS[C@]1(C(=O)COc2ccnc3nnsc23)C[C@@H]1OC(F)(F)F", "enthalpy_above_the_lowest_of_these_kj_per_mol": 0}
{"isomer": "CS[C@]1(C(=O)COc2ccnc3nnsc23)C[C@H]1OC(F)(F)F", "enthalpy_above_the_lowest_of_these_kj_per_mol": 0}

**C18H28NOP (±1.3 kJ/mol)**

{"isomer": "CC(=O)C[P@](C[C@@H](C)c1ccccc1)[C@H]1CCCCCN1", "enthalpy_above_the_lowest_of_these_kj_per_mol": 0}
{"isomer": "CC(=O)C[P@](C[C@H](C)c1ccccc1)[C@H]1CCCCCN1", "enthalpy_above_the_lowest_of_these_kj_per_mol": 3}
{"isomer": "CC(=O)C[P@](C[C@@H](C)c1ccccc1)[C@@H]1CCCCCN1", "enthalpy_above_the_lowest_of_these_kj_per_mol": 7}
{"isomer": "CC(=O)C[P@](C[C@H](C)c1ccccc1)[C@@H]1CCCCCN1", "enthalpy_above_the_lowest_of_these_kj_per_mol": 11}

**C11H18F2O (±1 kJ/mol)**

{"isomer": "FC(F)[C@H]1COCC[C@H]2CCCC[C@@H]21", "enthalpy_above_the_lowest_of_these_kj_per_mol": 0}
{"isomer": "FC(F)[C@H]1COCC[C@H]2CCCC[C@H]21", "enthalpy_above_the_lowest_of_these_kj_per_mol": 3}
{"isomer": "FC(F)[C@H]1COCC[C@@H]2CCCC[C@H]21", "enthalpy_above_the_lowest_of_these_kj_per_mol": 8}
{"isomer": "FC(F)[C@H]1COCC[C@@H]2CCCC[C@@H]21", "enthalpy_above_the_lowest_of_these_kj_per_mol": 10}

**C10H10 (±0.8 kJ/mol)**

{"isomer": "C#C/C=C(\\C#CC)C1CC1", "enthalpy_above_the_lowest_of_these_kj_per_mol": 0}
{"isomer": "C#C/C=C(/C#CC)C1CC1", "enthalpy_above_the_lowest_of_these_kj_per_mol": 3}

**C6H7NS (±0.8 kJ/mol)**

{"isomer": "C=C[C@]1(C)S[C@H]1C#N", "enthalpy_above_the_lowest_of_these_kj_per_mol": 0}
{"isomer": "C=C[C@]1(C)S[C@@H]1C#N", "enthalpy_above_the_lowest_of_these_kj_per_mol": 3}

**C11H11N3O (±3 kJ/mol)**

{"isomer": "C=Cc1ccc2nc(NC(C)=O)[nH]c2c1", "enthalpy_above_the_lowest_of_these_kj_per_mol": 0}
{"isomer": "Cc1ccc(-c2cc(C(N)=O)n[nH]2)cc1", "enthalpy_above_the_lowest_of_these_kj_per_mol": 19}
{"isomer": "C=Cc1nc2ccc(NC(C)=O)cc2[nH]1", "enthalpy_above_the_lowest_of_these_kj_per_mol": 21}
{"isomer": "NC(=O)c1nc2ccc(C3CC3)cc2[nH]1", "enthalpy_above_the_lowest_of_these_kj_per_mol": 28}
{"isomer": "CC(=O)Nc1cc(-c2ccccc2)n[nH]1", "enthalpy_above_the_lowest_of_these_kj_per_mol": 45}
{"isomer": "CC(=O)Cc1cc(-c2ccncc2)[nH]n1", "enthalpy_above_the_lowest_of_these_kj_per_mol": 115}

**C11H14O (±0.9 kJ/mol)**

{"isomer": "Cc1ccc(C/C=C/CO)cc1", "enthalpy_above_the_lowest_of_these_kj_per_mol": 0}
{"isomer": "Cc1ccc(C/C=C\\CO)cc1", "enthalpy_above_the_lowest_of_these_kj_per_mol": 7}

**C7H12F3NO2 (±2 kJ/mol)**

{"isomer": "COCCN(C)C(=O)CC(F)(F)F", "enthalpy_above_the_lowest_of_these_kj_per_mol": 0}
{"isomer": "CN(C)[C@H](O)CC(=O)CC(F)(F)F", "enthalpy_above_the_lowest_of_these_kj_per_mol": 5}
{"isomer": "CC(C)(C)C/C(=N\\O)OC(F)(F)F", "enthalpy_above_the_lowest_of_these_kj_per_mol": 95}
{"isomer": "COCCN(C)/C=C/OC(F)(F)F", "enthalpy_above_the_lowest_of_these_kj_per_mol": 128}